Computed conformers (isolated molecules, atoms numbered as in the SMILES, hydrogens last, machine-learned potential, ±0.4 kJ/mol):

CO[C@@]12CC[C@@]1(Oc1cc[nH]c1)CNC2:

conformer  shape                                               energy above the lowest (kJ/mol)
1          C1-O2-C3-C4 82°; C5-C6-O7-C8 80°; C6-O7-C8-C9 179°  0.00
2          C1-O2-C3-C4 80°; C5-C6-O7-C8 80°; C6-O7-C8-C9 -1°   2.29
3          C1-O2-C3-C4 80°; C5-C6-O7-C8 80°; C6-O7-C8-C9 90°   10.03

CO[C@]12CC[C@H]1CC2:

conformer  shape             energy above the lowest (kJ/mol)
1          C1-O2-C3-C4 -69°  0.00
2          C1-O2-C3-C4 57°   0.20

CO[C@@]12CC[C@@H]1NCC[C@@H](C[C@H]1CC[C@@H]3CCCC[C@H]3N1)C2:

conformer  shape                                                                                                                                                                            energy above the lowest (kJ/mol)
1          C1-O2-C3-C4 57°; C9-C10-C11-C12 76°; C10-C11-C12-C13 -178°; C11 on C12 equatorial; C16 on C15 equatorial; C19 on C20 equatorial; C14 on C15 equatorial; N21 on C20 equatorial    0.00
2          C1-O2-C3-C4 -67°; C9-C10-C11-C12 -169°; C10-C11-C12-C13 64°; C11 on C12 equatorial; C16 on C15 equatorial; C19 on C20 equatorial; C14 on C15 equatorial; N21 on C20 equatorial   4.42
3          C1-O2-C3-C4 -45°; C9-C10-C11-C12 -144°; C10-C11-C12-C13 180°; C11 on C12 equatorial; C16 on C15 equatorial; C19 on C20 equatorial; C14 on C15 equatorial; N21 on C20 equatorial  9.88
4          C1-O2-C3-C4 -66°; C9-C10-C11-C12 -65°; C10-C11-C12-C13 -50°; C11 on C12 equatorial; C16 on C15 equatorial; C19 on C20 equatorial; C14 on C15 equatorial; N21 on C20 equatorial   18.11
5          C1-O2-C3-C4 -66°; C9-C10-C11-C12 -62°; C10-C11-C12-C13 93°; C11 on C12 equatorial; C16 on C15 equatorial; C19 on C20 equatorial; C14 on C15 equatorial; N21 on C20 equatorial    19.11

CO[C@@]12CC[C@@]3(F)CCO[C@@H]3[C@@]1([N+](=O)[O-])CCS2:

conformer  shape                                                                                                                                                                               energy above the lowest (kJ/mol)
1          C1-O2-C3-C4 62°; C11-C12-N13-O14 73°; O2 on C3 axial; S18 on C3 equatorial; F7 on C6 axial; C8 on C6 equatorial; O10 on C11 equatorial; N13 on C12 axial; C16 on C12 equatorial     0.00
2          C1-O2-C3-C4 162°; C11-C12-N13-O14 -114°; O2 on C3 axial; S18 on C3 equatorial; F7 on C6 axial; C8 on C6 equatorial; O10 on C11 equatorial; N13 on C12 axial; C16 on C12 equatorial  20.42